**Geometry (calculated, gas phase, Å, at the energy minimum)**

FC(F)[C@@H]1CCC=C1Br, C6H7BrF2

16
FC(F)[C@@H]1CCC=C1Br C6H7BrF2
C -0.8116 0.0651 -0.9247
C 1.0280 0.7353 0.4067
H -1.1647 0.9108 -1.5110
H -0.4596 -0.1701 2.5573
C -0.4634 0.5625 0.4930
H -1.5999 -0.6833 -0.9082
H 0.6081 -0.2077 -2.5784
C 1.5670 0.1801 -0.6751
H -0.9657 1.4972 0.7446
Br 1.9713 1.5892 1.7894
C -0.8409 -0.4293 1.5706
H 2.6228 0.1594 -0.8979
F -2.1960 -0.5220 1.6497
F -0.3795 -1.6700 1.2551
H 0.5771 -1.5518 -1.4463
C 0.5070 -0.4655 -1.5248

Rotational constants (GHz): 1.676, 0.761, 0.603

FC(F)[C@@H]1CCC=C1[SiH3], C6H10F2Si

19
FC(F)[C@@H]1CCC=C1[SiH3] C6H10F2Si
H -0.4298 1.2227 -2.2809
C -0.0302 -0.6952 0.4768
H -0.5741 2.7508 1.4554
H 1.3582 -0.6751 -2.5697
H -2.6337 1.5581 1.1717
C 0.5132 -0.8148 -1.8963
C -0.4809 0.5701 -0.2378
C 0.9312 -1.3599 -0.5237
F -0.2635 0.1243 2.6689
C 0.6306 -0.4280 1.7999
C -0.1738 0.4751 -1.5411
Si -1.4060 2.0086 0.4896
H 1.9495 -1.0322 -0.3039
H -0.1895 -1.4835 -2.4008
F 1.0538 -1.5930 2.3597
H 0.9145 -2.4446 -0.4601
H -0.8949 -1.3324 0.6895
H 1.4872 0.2438 1.7311
H -1.7616 2.9052 -0.6285

Rotational constants (GHz): 1.554, 1.297, 0.735

FC1=CCC[C@@H]1[C@H]1CO1, C7H9FO

18
FC1=CCC[C@@H]1[C@H]1CO1 C7H9FO
H 0.1439 0.3860 2.1204
O 1.7227 -0.8904 0.0375
H -1.6322 -1.0622 0.5166
H -0.4060 2.2087 -1.7616
H 1.1245 1.8768 0.5009
C 1.1840 -1.8619 -0.8675
C -0.4376 1.5294 -0.9245
H -0.3378 2.8013 0.8309
C -0.8512 0.2702 -0.9774
H 0.8939 -1.4697 -1.8328
H 0.4511 -2.1269 1.1754
F -1.3081 -0.3589 -2.0714
C -0.7251 -0.4929 0.3036
C 0.4417 -1.4542 0.3233
H 1.7004 -2.8128 -0.8713
C -0.5179 0.6661 1.3029
C 0.0346 1.8437 0.4689
H -1.4810 0.9477 1.7260

Rotational constants (GHz): 2.207, 1.715, 1.253

FC1=CCC[C@@H]1Cc1ccccc1, C12H13F

26
FC1=CCC[C@@H]1Cc1ccccc1 C12H13F
H -2.7368 -0.8189 1.5554
C 0.3250 -1.5471 1.5949
H -1.1749 -2.8642 0.8274
C -0.9395 0.3915 1.9101
H 0.0885 2.5671 -0.4155
H -0.8800 2.4993 -2.6819
C 0.5284 -0.5786 -2.6009
H -0.6039 0.4794 -4.0887
C 1.0699 -0.5384 -1.3215
F 1.3783 -2.3754 1.6794
H 0.6640 -1.4584 -3.2140
H 2.4222 0.1207 0.9220
C 0.5227 -0.1007 1.9125
C 1.4433 0.6030 0.8932
H 1.6242 -1.3883 -0.9444
C -1.7541 -0.6548 1.1143
H -1.0352 1.3934 1.4953
H -1.9084 -0.3399 0.0793
C -0.8834 -1.8803 1.1597
H 1.5821 1.6349 1.2202
C -0.1835 0.5104 -3.0935
H -1.3022 0.4203 2.9367
C 0.2054 1.6787 -1.0233
C -0.3391 1.6432 -2.3030
H 0.9790 0.0157 2.8978
C 0.9079 0.5875 -0.5115

Rotational constants (GHz): 1.367, 0.616, 0.574